**Calculated reaction enthalpies from bond strengths (gas phase, 298.15 K, bond dissociation enthalpies in kcal/mol, machine-learned potential, ±0.5 kcal/mol)**

C=C(C)CCC(=O)O + ammonia, N -> NCCC(=O)O + propene, C=CC
Broken: C-C in C=C(C)CCC(=O)O 98.4, N-H in ammonia, N 107.2
Formed: C-N in NCCC(=O)O 87.0, C-H in propene, C=CC 107.6
ΔH = 205.6 - 194.6 = 11.0 kcal/mol

C=C(C)CCCC + hydrogen fluoride, F -> CCCCF + propene, C=CC
Broken: C-C in C=C(C)CCCC 98.1, F-H in hydrogen fluoride, F 136.3
Formed: C-F in CCCCF 113.1, C-H in propene, C=CC 107.6
ΔH = 234.4 - 220.7 = 13.7 kcal/mol

C=C(C)CCN + hydrogen sulfide, S -> NCCS + propene, C=CC
Broken: C-C in C=C(C)CCN 98.9, S-H in hydrogen sulfide, S 90.9
Formed: C-S in NCCS 75.9, C-H in propene, C=CC 107.6
ΔH = 189.8 - 183.5 = 6.3 kcal/mol

C=C(C)CCP(C)C + bromine, BrBr -> C=C(C)CC(Br)P(C)C + hydrogen bromide, Br
Broken: C-H in C=C(C)CCP(C)C 95.4, Br-Br in bromine, BrBr 46.0
Formed: C-Br in C=C(C)CC(Br)P(C)C 67.3, H-Br in hydrogen bromide, Br 87.2
ΔH = 141.4 - 154.5 = -13.1 kcal/mol

C=CCCC#N + hydrogen chloride, Cl -> C=CCCl + acetonitrile, CC#N
Broken: C-C in C=CCCC#N 68.5, Cl-H in hydrogen chloride, Cl 103.0
Formed: C-Cl in C=CCCl 69.4, C-H in acetonitrile, CC#N 96.3
ΔH = 171.5 - 165.7 = 5.8 kcal/mol

C=CCCC=C + bromine, BrBr -> C=CCCC=CBr + hydrogen bromide, Br
Broken: C-H in C=CCCC=C 111.0, Br-Br in bromine, BrBr 46.0
Formed: C-Br in C=CCCC=CBr 80.8, H-Br in hydrogen bromide, Br 87.2
ΔH = 157.0 - 168.0 = -11.0 kcal/mol

C=CCCC=O + water, O -> allyl alcohol, C=CCO + acetaldehyde, CC=O
Broken: C-C in C=CCCC=O 68.2, O-H in water, O 118.6
Formed: C-O in allyl alcohol, C=CCO 79.2, C-H in acetaldehyde, CC=O 95.3
ΔH = 186.8 - 174.5 = 12.3 kcal/mol

C=CCCCC + hydrogen peroxide, OO -> water, O + C=C(O)CCCC
Broken: H-C in C=CCCCC 107.6, O-O in hydrogen peroxide, OO 50.1
Formed: H-O in water, O 118.6, C-O in C=C(O)CCCC 109.5
ΔH = 157.7 - 228.1 = -70.4 kcal/mol

C=CCCCC(=O)OC + chlorine, ClCl -> C=CCCCl + COC(=O)CCl
Broken: C-C in C=CCCCC(=O)OC 86.6, Cl-Cl in chlorine, ClCl 57.8
Formed: C-Cl in C=CCCCl 84.9, C-Cl in COC(=O)CCl 76.2
ΔH = 144.4 - 161.1 = -16.7 kcal/mol

C=CCCCC(C)C + hydrogen peroxide, OO -> C=C(O)CCCC(C)C + water, O
Broken: C-H in C=CCCCC(C)C 107.5, O-O in hydrogen peroxide, OO 50.1
Formed: C-O in C=C(O)CCCC(C)C 109.5, H-O in water, O 118.6
ΔH = 157.6 - 228.1 = -70.5 kcal/mol